**Calculated reaction thermochemistry (isolated molecules, 298.15 K, ±0.02 eV)**

reaction	type	reaction enthalpy (eV)
CN(C)C=C=CS + BrBr (bromine) -> CN(C)C=C(Br)C(S)Br	addition of bromine to the C=C bond	-1.463